## Calculated bond strengths (gas phase, 298.15 K, machine-learned potential, ±2 kJ/mol)

### C=CC=NC(F)F

bond: radicals formed, bond dissociation enthalpy (kJ/mol)
C-C: vinyl radical ([CH]=C) + [CH]=NC(F)F, 447
C-N: C=CC=[N] + F[CH]F, 356
C-F: C=CC=N[CH]F + fluorine atom ([F]), 418
C-H: [CH]=CC=NC(F)F + hydrogen atom ([H]), 469
C-H: C=[C]C=NC(F)F + hydrogen atom ([H]), 449
C-H: C=C[C]=NC(F)F + hydrogen atom ([H]), 421
C-H: C=CC=N[C](F)F + hydrogen atom ([H]), 352

### CC#CC(O)S

C-C: methyl radical ([CH3]) + [C]#CC(O)S, 531
C-C: [C]#CC + O[CH]S, 481
C-O: CC#C[CH]S + hydroxyl radical ([OH]), 328
C-S: CC#C[CH]O + sulfanyl radical ([SH]), 249
C-H: [CH2]C#CC(O)S + hydrogen atom ([H]), 383
C-H: CC#C[C](O)S + hydrogen atom ([H]), 349
O-H: CC#CC([O])S + hydrogen atom ([H]), 439
S-H: CC#CC(O)[S] + hydrogen atom ([H]), 368

### CCC=NCNC(C)=O

C-C: methyl radical ([CH3]) + [CH2]C=NCNC(C)=O, 333
C-C: ethyl radical ([CH2]C) + [CH]=NCNC(C)=O, 387
C-N: CCC=[N] + [CH2]NC(C)=O, 295
C-N: [CH2]N=CCC + CC([NH])=O, 361
C-N: CCC=NC[NH] + acetyl radical (C[C]=O), 403
C-C: CCC=NCN[C]=O + methyl radical ([CH3]), 371
C-H: [CH2]CC=NCNC(C)=O + hydrogen atom ([H]), 427
C-H: C[CH]C=NCNC(C)=O + hydrogen atom ([H]), 367
C-H: CC[C]=NCNC(C)=O + hydrogen atom ([H]), 411
C-H: CCC=N[CH]NC(C)=O + hydrogen atom ([H]), 337
N-H: CCC=NC[N]C(C)=O + hydrogen atom ([H]), 454
C-H: [CH2]C(=O)NCN=CCC + hydrogen atom ([H]), 412

### CC(=O)OCN=C=N

C-C: methyl radical ([CH3]) + N=C=NCO[C]=O, 400
C-O: acetyl radical (C[C]=O) + N=C=NC[O], 412
C-O: CC([O])=O + [CH2]N=C=N, 350
C-N: [CH2]OC(C)=O + [N]=C=N, 318
C-H: [CH2]C(=O)OCN=C=N + hydrogen atom ([H]), 415
C-H: CC(=O)O[CH]N=C=N + hydrogen atom ([H]), 388
N-H: CC(=O)OCN=C=[N] + hydrogen atom ([H]), 376

### C1CSc2nsnc2C1

C-H: [CH]1CSc2nsnc2C1 + hydrogen atom ([H]), 414
C-H: [CH]1CCc2nsnc2S1 + hydrogen atom ([H]), 389
C-H: [CH]1CCSc2nsnc21 + hydrogen atom ([H]), 366

### C=CC(CC)OC(C)=N

C-C: vinyl radical ([CH]=C) + CC[CH]OC(C)=N, 413
C-C: C=C[CH]OC(C)=N + ethyl radical ([CH2]C), 307
C-C: [CH2]C(C=C)OC(C)=N + methyl radical ([CH3]), 380
C-O: C=C[CH]CC + CC(=N)[O], 278
C-O: C=CC([O])CC + C[C]=N, 411
C-C: C=CC(CC)O[C]=N + methyl radical ([CH3]), 396
C-H: [CH]=CC(CC)OC(C)=N + hydrogen atom ([H]), 466
C-H: C=[C]C(CC)OC(C)=N + hydrogen atom ([H]), 458
C-H: C=C[C](CC)OC(C)=N + hydrogen atom ([H]), 355
C-H: C=CC([CH]C)OC(C)=N + hydrogen atom ([H]), 415
C-H: [CH2]CC(C=C)OC(C)=N + hydrogen atom ([H]), 425
C-H: [CH2]C(=N)OC(C=C)CC + hydrogen atom ([H]), 404
N-H: C=CC(CC)OC(C)=[N] + hydrogen atom ([H]), 410

### OCc1cnnnc1

C-O: hydroxyl radical ([OH]) + [CH2]c1cnnnc1, 338
C-C: [CH2]O + [c]1cnnnc1, 409
O-H: [O]Cc1cnnnc1 + hydrogen atom ([H]), 443
C-H: O[CH]c1cnnnc1 + hydrogen atom ([H]), 340
C-H: OCc1[c]nnnc1 + hydrogen atom ([H]), 444

### CC(=O)OCC(N)CF

C-C: methyl radical ([CH3]) + NC(CF)CO[C]=O, 396
C-O: acetyl radical (C[C]=O) + NC(C[O])CF, 417
C-O: CC([O])=O + [CH2]C(N)CF, 372
C-C: [CH2]OC(C)=O + N[CH]CF, 341
C-N: CC(=O)OC[CH]CF + amino radical ([NH2]), 371
C-C: CC(=O)OC[CH]N + [CH2]F, 345
C-F: [CH2]C(N)COC(C)=O + fluorine atom ([F]), 474
C-H: [CH2]C(=O)OCC(N)CF + hydrogen atom ([H]), 412
C-H: CC(=O)O[CH]C(N)CF + hydrogen atom ([H]), 417
C-H: CC(=O)OC[C](N)CF + hydrogen atom ([H]), 368
N-H: CC(=O)OCC([NH])CF + hydrogen atom ([H]), 426
C-H: CC(=O)OCC(N)[CH]F + hydrogen atom ([H]), 421